One bond to hydrogen stretched or pressed: calculated positions (pm) and forces (nN, ±0.014); atoms in the order of the SMILES, hydrogens last

molecule                     bond     relaxed length (pm)  length (pm)  force on H, away from its neighbour (nN)  energy above the relaxed shape (zJ)
Cc1ccc(/C=C\C=C\CN)cc1       C13–H28  108.2                119.0        -4.402                                    26
COC(=O)[C@H]1CC[C@@H]1P(C)C  C11–H24  108.9                141.5        -7.200                                    159
N#CCC1=CC(=O)OC1=O           C3–H12   109.0                96.0         10.174                                    58
C[S@](=O)/C=C\C=C\C1CC1      C1–H11   108.8                95.8         10.318                                    59
CO[C@H](N)C(=O)O             C1–H8    109.2                131.1        -6.114                                    82
C=C[C@H]1C[C@H]1C=C          C4–H13   108.0                140.3        -7.541                                    165

Cc1ccc(/C=C\C=C\CN)cc1

atom x y z Fx Fy Fz
C1 57.1 242.7 374.0 0.036 0.010 -0.010
C2 81.6 185.6 237.2 0.199 0.031 0.190
C3 -21.1 173.7 144.0 -0.042 -0.003 -0.037
C4 2.3 122.1 17.0 0.036 -0.025 -0.011
C5 130.0 79.6 -20.6 -0.052 0.033 0.021
C6 159.3 24.1 -153.6 0.028 0.022 0.024
C7 83.8 -62.8 -223.6 -0.033 -0.037 -0.017
C8 -39.1 -126.3 -179.3 0.031 0.020 -0.047
C9 -111.3 -206.9 -258.4 -0.018 -0.016 0.006
C10 -237.4 -278.5 -218.8 0.028 0.009 -0.040
N11 -287.7 -257.2 -84.2 -0.052 0.071 0.030
C12 233.7 94.3 72.2 0.173 -0.021 0.090
C13 209.8 145.4 198.9 2.989 0.358 2.618
H14 -49.4 253.3 393.4 -0.047 0.002 0.015
H15 99.7 178.7 451.3 -0.010 0.006 -0.024
H16 103.1 341.1 383.9 -0.006 -0.021 -0.006
H17 -121.0 206.2 170.5 0.054 -0.003 0.007
H18 -78.5 117.2 -54.6 -0.012 0.000 0.002
H19 253.3 55.3 -197.5 -0.006 -0.009 0.005
H20 119.5 -92.5 -321.6 0.004 0.017 0.018
H21 -71.0 -109.1 -77.4 -0.010 -0.004 0.025
H22 -77.9 -223.7 -360.4 0.003 0.006 0.001
H23 -316.4 -251.4 -289.2 0.000 -0.004 0.017
H24 -222.2 -385.9 -232.5 -0.005 -0.005 -0.003
H25 -218.5 -284.4 -15.7 0.025 -0.011 0.004
H26 -306.8 -158.9 -68.8 0.020 -0.055 -0.010
H27 333.9 63.8 44.6 -0.002 0.000 -0.008
H28 299.7 155.4 276.3 -3.327 -0.369 -2.859

COC(=O)[C@H]1CC[C@@H]1P(C)C

atom x y z Fx Fy Fz
C1 274.7 72.0 243.8 -0.002 0.008 0.023
O2 209.9 96.9 118.6 -0.014 -0.027 -0.050
C3 170.4 -14.0 53.6 0.012 0.011 0.084
O4 188.6 -125.4 96.2 -0.005 0.001 -0.028
C5 99.3 17.5 -74.3 0.013 0.067 -0.006
C6 132.4 -69.4 -197.6 -0.008 -0.063 0.016
C7 -17.9 -71.8 -231.8 -0.010 -0.045 -0.038
C8 -47.1 -34.4 -84.5 -0.097 -0.144 0.020
P9 -180.9 85.1 -46.9 -0.298 0.300 0.146
C10 -159.6 92.6 135.5 0.060 0.036 0.013
C11 -324.4 -29.5 -55.8 -4.704 2.910 1.934
H12 206.1 22.9 312.4 0.002 0.000 0.001
H13 361.7 8.6 229.4 0.017 -0.001 -0.004
H14 303.7 169.3 281.6 -0.012 -0.007 -0.008
H15 105.2 124.0 -96.2 -0.006 0.000 0.005
H16 201.1 -27.4 -270.6 0.021 0.013 -0.008
H17 167.6 -167.3 -165.4 -0.016 0.036 -0.007
H18 -45.0 9.7 -298.9 -0.007 0.008 0.004
H19 -60.2 -164.8 -269.1 0.012 0.020 0.011
H20 -56.5 -124.8 -23.7 0.031 -0.012 -0.014
H21 -67.6 146.2 159.2 -0.027 -0.032 -0.019
H22 -155.2 -7.1 179.9 -0.010 -0.003 0.007
H23 -242.8 147.4 179.7 0.001 -0.012 -0.033
H24 -440.5 36.9 -9.5 5.874 -3.424 -2.370
H25 -308.3 -119.0 4.4 -0.398 0.155 0.217
H26 -341.2 -58.8 -159.4 -0.424 0.207 0.101

N#CCC1=CC(=O)OC1=O

atom x y z Fx Fy Fz
N1 -296.2 117.8 -102.3 -0.070 0.071 -0.006
C2 -221.6 31.6 -83.9 0.078 0.067 -0.088
C3 -123.6 -73.7 -58.7 3.759 6.492 -6.107
C4 2.8 -18.9 -1.5 0.064 0.139 -0.093
C5 39.7 105.4 29.4 0.031 -0.035 0.006
C6 177.7 99.6 83.4 -0.063 -0.051 -0.010
O7 248.0 186.7 122.6 0.062 0.068 0.028
O8 218.5 -33.7 82.4 0.009 -0.017 -0.006
C9 116.0 -109.9 31.8 0.001 0.093 0.033
O10 121.8 -228.1 19.1 -0.007 -0.056 -0.021
H11 -102.0 -126.6 -151.6 0.069 0.125 -0.099
H12 -160.7 -138.7 1.4 -3.934 -6.883 6.377
H13 -15.4 197.5 19.7 0.001 -0.013 -0.014

C[S@](=O)/C=C\C=C\C1CC1

atom x y z Fx Fy Fz
C1 316.3 -236.0 -87.8 -9.004 -4.015 0.844
S2 237.5 -173.5 61.5 -0.142 -0.051 -0.022
O3 97.6 -222.1 58.3 -0.010 0.016 0.049
C4 246.1 -2.7 15.6 -0.017 0.010 -0.017
C5 144.0 82.5 -3.8 0.008 -0.043 0.009
C6 1.7 54.4 -1.6 0.014 0.046 -0.008
C7 -87.5 152.2 -23.7 -0.020 0.047 -0.025
C8 -234.3 138.2 -19.1 0.025 -0.022 0.042
C9 -302.8 122.6 115.5 0.014 0.000 -0.001
C10 -300.4 8.7 18.2 0.064 -0.039 0.025
H11 403.6 -197.6 -96.7 9.389 4.173 -0.948
H12 323.8 -343.9 -76.1 -0.159 -0.018 0.006
H13 253.1 -210.7 -172.6 -0.101 -0.084 0.079
H14 348.4 32.9 13.0 0.028 0.001 0.000
H15 171.2 185.7 -24.0 0.007 -0.007 -0.001
H16 -29.1 -47.1 18.1 -0.003 -0.045 0.002
H17 -50.3 252.2 -44.6 -0.012 -0.022 0.013
H18 -287.8 199.9 -89.9 -0.010 0.018 -0.018
H19 -395.7 175.2 131.3 -0.023 0.011 0.002
H20 -237.9 115.6 201.4 0.005 0.006 -0.004
H21 -237.2 -75.8 41.2 -0.021 0.029 -0.006
H22 -392.2 -16.0 -32.8 -0.035 -0.012 -0.024

CO[C@H](N)C(=O)O

atom x y z Fx Fy Fz
C1 137.8 99.5 95.9 3.843 -2.401 -2.288
O2 28.7 8.8 88.6 0.619 0.296 -0.019
C3 -9.4 -21.5 -43.3 -0.049 -0.011 -0.136
N4 -66.3 93.0 -109.2 -0.010 -0.008 -0.022
C5 -103.8 -142.4 -35.6 -0.068 -0.034 -0.037
O6 -165.6 -179.8 -131.2 0.039 0.034 0.050
O7 -110.3 -203.2 83.2 0.007 0.012 0.016
H8 243.3 48.0 37.6 -4.891 2.471 2.713
H9 158.5 115.1 201.3 0.238 -0.189 -0.122
H10 112.2 193.8 48.2 0.252 -0.158 -0.247
H11 78.1 -53.3 -101.2 0.009 0.017 0.063
H12 -161.6 107.7 -78.7 0.009 -0.001 -0.008
H13 -69.1 77.2 -209.0 0.007 0.008 0.038
H14 -54.9 -151.5 143.7 -0.004 -0.039 0.001

C=C[C@H]1C[C@H]1C=C

atom x y z Fx Fy Fz
C1 -163.9 163.9 160.8 -0.015 0.030 0.037
C2 -125.1 74.8 69.6 -0.091 -0.038 -0.052
C3 -28.7 -33.2 96.3 0.027 -0.251 0.226
C4 -39.7 -164.1 23.1 1.460 -5.380 3.541
C5 76.0 -73.0 -7.2 0.056 -0.273 0.091
C6 84.4 -4.7 -137.3 -0.060 -0.067 -0.045
C7 199.1 24.9 -198.5 0.059 -0.013 -0.014
H8 -235.7 241.0 136.7 0.025 -0.020 0.007
H9 -124.8 161.8 261.7 -0.006 -0.001 -0.027
H10 -167.1 80.0 -30.2 0.011 0.009 0.019
H11 5.4 -38.6 198.8 0.016 0.036 -0.048
H12 -117.0 -171.3 -52.1 -0.016 -0.408 0.130
H13 -14.5 -282.4 94.1 -1.447 6.302 -3.883
H14 171.6 -101.8 34.6 -0.001 0.046 0.010
H15 -9.1 21.3 -185.6 0.008 0.007 0.001
H16 294.5 -0.1 -153.8 -0.019 0.011 0.000
H17 200.4 74.2 -294.5 -0.004 0.007 0.005